## Reaction enthalpies from bond strengths (calculated, gas phase, 298.15 K, bond dissociation enthalpies in kJ/mol, from a machine-learned potential, ±2 kJ/mol)

Cc1csc(C(C)(C)C)n1 + OO (hydrogen peroxide) -> CC(C)(C)c1nc(CO)cs1 + O (water); broken C-H in Cc1csc(C(C)(C)C)n1 378.4, O-O in OO (hydrogen peroxide) 209.5; formed C-O in CC(C)(C)c1nc(CO)cs1 343.6, H-O in O (water) 496.4; ΔH 587.9 - 840.0 = -252.1 kJ/mol

Cc1csc(F)n1 + ClCl (chlorine) -> CCl (chloromethane) + Fc1nc(Cl)cs1; broken C-C in Cc1csc(F)n1 451.3, Cl-Cl in ClCl (chlorine) 242.0; formed C-Cl in CCl (chloromethane) 349.7, C-Cl in Fc1nc(Cl)cs1 404.6; ΔH 693.3 - 754.3 = -61.0 kJ/mol